Relaxed molecules, computed positions (bohr). Atoms in the order of the SMILES, hydrogens last

{"atoms": ["C", "C", "C", "C", "C", "O", "C", "C", "C", "O", "O", "H", "H", "H", "H", "H", "H", "H", "H"],
 "positions": [[1.87, -3.189, -3.138], [0.222, -1.943, -2.186], [-1.779, -0.435, -1.018], [-4.179, -0.333, -2.527], [-4.607, -1.625, -4.636], [-0.999, 2.143, -0.683], [0.701, 2.614, 1.134], [1.868, 0.959, 2.654], [3.629, 1.975, 4.533], [4.151, 4.171, 4.864], [4.669, 0.105, 5.932], [3.337, -4.276, -3.973], [-2.194, -1.21, 0.856], [-5.61, 0.892, -1.728], [-3.181, -2.846, -5.443], [-6.404, -1.485, -5.594], [1.088, 4.613, 1.298], [1.631, -1.06, 2.553], [5.795, 0.93, 7.104]]}

Bonds of each atom but hydrogen, with their lengths:
C1: C2 2.275, H12 2.008
C2: C1 2.275, C3 2.764
C3: C2 2.764, C4 2.837, O6 2.714, H13 2.070
C4: C3 2.837, C5 2.510, H14 2.046
C5: C4 2.510, H15 2.043, H16 2.041
O6: C3 2.714, C7 2.532
C7: O6 2.532, C8 2.532, H17 2.043
C8: C7 2.532, C9 2.768, H18 2.035
C9: C8 2.768, O10 2.281, O11 2.557
O10: C9 2.281
O11: C9 2.557, H19 1.823

Double bonds: C4=C5, C7=C8, C9=O10
Triple bond: C1#C2

SMILES: C#C[C@H](C=C)O/C=C/C(=O)O

{"atoms": ["S", "C", "O", "C", "C", "C", "C", "C", "C", "O", "H", "H", "H", "H", "H", "H", "H", "H"],
 "positions": [[-1.8, 3.598, -6.476], [-1.222, 0.425, -5.345], [-0.681, 0.243, -2.741], [1.55, 1.298, -2.016], [2.419, 1.063, 0.346], [1.188, -0.294, 2.36], [-0.994, -1.656, 2.574], [-1.093, -2.538, 5.123], [1.02, -1.651, 6.269], [2.433, -0.28, 4.625], [-3.93, 3.953, -5.163], [-2.874, -0.744, -5.655], [0.348, -0.286, -6.476], [2.554, 2.368, -3.439], [4.192, 1.967, 0.792], [-2.336, -1.973, 1.087], [-2.539, -3.675, 5.984], [1.76, -1.817, 8.152]]}

Bonds of each atom but hydrogen, with their lengths:
S1: C2 3.418, H11 2.527
C2: S1 3.418, O3 2.666, H12 2.047, H13 2.061
O3: C2 2.666, C4 2.572
C4: O3 2.572, C5 2.528, H14 2.044
C5: C4 2.528, C6 2.723, H15 2.040
C6: C5 2.723, C7 2.581, O10 2.585
C7: C6 2.581, C8 2.699, H16 2.028
C8: C7 2.699, C9 2.562, H17 2.031
C9: C8 2.562, O10 2.565, H18 2.030
O10: C6 2.585, C9 2.565

Double bond: C4=C5
Aromatic bonds: C6:C7, C6:O10, C7:C8, C8:C9, C9:O10

SMILES: SCO/C=C\c1ccco1

{"atoms": ["C", "C", "C", "C", "C", "C", "C", "O", "H", "H", "H", "H", "H", "H", "H", "H", "H", "H", "H", "H"],
 "positions": [[2.427, -5.02, 1.809], [0.861, -3.018, 0.544], [-1.682, -2.339, 1.605], [0.469, -0.498, 1.826], [0.542, 1.856, 0.324], [-1.419, 2.943, -0.834], [-1.18, 5.276, -2.405], [-1.872, 4.838, -4.97], [4.433, -4.772, 1.416], [2.166, -4.95, 3.851], [1.879, -6.903, 1.173], [1.01, -2.92, -1.493], [-3.19, -1.908, 0.303], [-2.269, -3.303, 3.306], [1.335, -0.357, 3.678], [2.383, 2.752, 0.155], [-3.289, 2.121, -0.699], [-2.469, 6.739, -1.746], [0.747, 6.014, -2.276], [-0.879, 3.443, -5.563]]}

Bonds of each atom but hydrogen, with their lengths:
C1: C2 2.839, H9 2.059, H10 2.060, H11 2.062
C2: C1 2.839, C3 2.838, C4 2.854, H12 2.045
C3: C2 2.838, C4 2.840, H13 2.038, H14 2.041
C4: C2 2.854, C3 2.840, C5 2.793, H15 2.049
C5: C4 2.793, C6 2.524, H16 2.054
C6: C5 2.524, C7 2.823, H17 2.047
C7: C6 2.823, O8 2.693, H18 2.058, H19 2.068
O8: C7 2.693, H20 1.812

Double bond: C5=C6

SMILES: C[C@H]1C[C@@H]1/C=C/CO

{"atoms": ["C", "O", "P", "O", "O", "C", "O", "C", "N", "C", "C", "H", "H", "H", "H", "H", "H", "H", "H", "H", "H", "H", "H", "H", "H"],
 "positions": [[1.055, 1.89, 6.599], [0.644, 1.987, 3.924], [-0.282, -0.49, 2.566], [1.017, -2.809, 3.305], [-3.209, -0.448, 3.095], [-4.644, -2.662, 2.487], [-0.092, 0.229, -0.298], [2.352, -0.109, -1.599], [2.107, 0.365, -4.202], [1.439, 2.965, -4.784], [0.481, -1.43, -5.495], [1.963, 3.654, 7.111], [-0.745, 1.725, 7.578], [2.262, 0.297, 7.073], [-4.886, -2.797, 0.449], [-6.472, -2.44, 3.388], [-3.694, -4.34, 3.195], [3.67, 1.226, -0.757], [2.952, -2.045, -1.259], [-0.499, 3.428, -4.218], [1.624, 3.27, -6.81], [2.728, 4.239, -3.811], [1.074, -3.345, -5.039], [-1.511, -1.209, -4.975], [0.659, -1.154, -7.526]]}

Bonds of each atom but hydrogen, with their lengths:
C1: O2 2.708, H12 2.049, H13 2.056, H14 2.054
O2: C1 2.708, P3 2.973
P3: O2 2.973, O4 2.759, O5 2.975, O7 2.959
O4: P3 2.759
O5: P3 2.975, C6 2.708
C6: O5 2.708, H15 2.057, H16 2.050, H17 2.054
O7: P3 2.959, C8 2.789
C8: O7 2.789, N9 2.657, H18 2.056, H19 2.055
N9: C8 2.657, C10 2.747, C11 2.745
C10: N9 2.747, H20 2.071, H21 2.057, H22 2.057
C11: N9 2.745, H23 2.056, H24 2.071, H25 2.057

Double bond: P3=O4

SMILES: COP(=O)(OC)OCN(C)C